Reaction energies (calculated, gas phase, 298.15 K, machine-learned potential, ±3 kJ/mol):

{"reaction": "CN(C)c1ccc(C=O)s1 + ClCl ⇌ CN(CCl)c1ccc(C=O)s1 + Cl", "reaction_enthalpy_kj_per_mol": -131, "gibbs_energy_of_reaction_kj_per_mol": -128}
{"reaction": "CN(C)c1ccc(C=O)s1 + ClCl ⇌ CN(C)c1sc(C=O)cc1Cl + Cl", "reaction_enthalpy_kj_per_mol": -106, "gibbs_energy_of_reaction_kj_per_mol": -103}